Calculated enthalpies of homolysis of CC(=O)Nc1cocc1Br (isolated molecules, 298.15 K, from a machine-learned potential, ±2 kJ/mol):

| bond | radicals formed | enthalpy of homolysis (kJ/mol) |
| --- | --- | --- |
| C-H | CC(=O)Nc1[c]occ1Br + hydrogen atom ([H]) | 510 |
| C-H | CC(=O)Nc1co[c]c1Br + hydrogen atom ([H]) | 508 |
| C-N | CC([NH])=O + Brc1[c]coc1 | 496 |
| C-H | [CH2]C(=O)Nc1cocc1Br + hydrogen atom ([H]) | 409 |
| N-H | CC(=O)[N]c1cocc1Br + hydrogen atom ([H]) | 403 |
| C-C | methyl radical ([CH3]) + O=[C]Nc1cocc1Br | 377 |
| C-Br | CC(=O)Nc1[c]coc1 + bromine atom ([Br]) | 369 |
| C-N | acetyl radical (C[C]=O) + [NH]c1cocc1Br | 348 |